# Computed deprotonation enthalpies (gas phase, 298.15 K, from a machine-learned potential, ±0.5 kcal/mol)

## CC(=O)c1nnsn1

| ion formed | atom | deprotonation enthalpy (kcal/mol) |
| --- | --- | --- |
| [CH2-]C(=O)c1nnsn1 | C | 351.6 |

## C#CCNC

| ion formed | atom | deprotonation enthalpy (kcal/mol) |
| --- | --- | --- |
| [C-]#CCNC | C | 377.2 |
| C#CC[N-]C | N | 387.8 |

## NCCNCC(N)=O

| ion formed | atom | deprotonation enthalpy (kcal/mol) |
| --- | --- | --- |
| [NH-]C(=O)CNCCN | N | 356.6 |
| NCCN[CH-]C(N)=O | C | 370.6 |
| NCC[N-]CC(N)=O | N | 371.4 |
| [NH-]CCNCC(N)=O | N | 383.8 |